Calculated bond dissociation enthalpy by substituent (gas phase, 298.15 K, ±2 kJ/mol)

substituent	molecule	product	bond dissociation enthalpy (kJ/mol)
methyl	CCC(=O)Nc1cccc(C2CC2)c1	CCC(=O)Nc1[c]ccc(C2CC2)c1 + [H]	473.2
fluoro	O=C(CF)Nc1cccc(C2CC2)c1	O=C(CF)Nc1[c]ccc(C2CC2)c1 + [H]	473.8
cyclopropyl	O=C(CC1CC1)Nc1cccc(C2CC2)c1	O=C(CC1CC1)Nc1[c]ccc(C2CC2)c1 + [H]	474.3
hydroxy	O=C(CO)Nc1cccc(C2CC2)c1	O=C(CO)Nc1[c]ccc(C2CC2)c1 + [H]	475.1
ethynyl	C#CCC(=O)Nc1cccc(C2CC2)c1	C#CCC(=O)Nc1[c]ccc(C2CC2)c1 + [H]	475.5
methylthio	CSCC(=O)Nc1cccc(C2CC2)c1	CSCC(=O)Nc1[c]ccc(C2CC2)c1 + [H]	475.6
chloro	O=C(CCl)Nc1cccc(C2CC2)c1	O=C(CCl)Nc1[c]ccc(C2CC2)c1 + [H]	475.9
bromo	O=C(CBr)Nc1cccc(C2CC2)c1	O=C(CBr)Nc1[c]ccc(C2CC2)c1 + [H]	476.0
hydroxymethyl	O=C(CCO)Nc1cccc(C2CC2)c1	O=C(CCO)Nc1[c]ccc(C2CC2)c1 + [H]	476.2
acetyl	CC(=O)CC(=O)Nc1cccc(C2CC2)c1	CC(=O)CC(=O)Nc1[c]ccc(C2CC2)c1 + [H]	476.5
methylsulfonyl	CS(=O)(=O)CC(=O)Nc1cccc(C2CC2)c1	CS(=O)(=O)CC(=O)Nc1[c]ccc(C2CC2)c1 + [H]	476.8
acetoxy	CC(=O)OCC(=O)Nc1cccc(C2CC2)c1	CC(=O)OCC(=O)Nc1[c]ccc(C2CC2)c1 + [H]	476.8